# Proton affinities, calculated (isolated molecules, 298.15 K, ±0.02 eV)

## OB(O)N1CCCC1

ion formed,atom,proton affinity (eV)
OB(O)[NH+]1CCCC1,N,9.517
OB([OH2+])N1CCCC1,O,8.267

## OB(O)N1CCCSC1

ion formed,atom,proton affinity (eV)
OB(O)[NH+]1CCCSC1,N,9.386
OB(O)N1CCC[SH+]C1,S,9.017
OB([OH2+])N1CCCSC1,O,7.875